# Bond dissociation enthalpies of O=C(O)CBCC(F)(F)F, calculated (gas phase, 298.15 K, from a machine-learned potential, ±2 kJ/mol)

| bond | radicals formed | bond dissociation enthalpy (kJ/mol) |
| --- | --- | --- |
| C-F | O=C(O)CBC[C](F)F + [F] | 535 |
| C-O | O=[C]CBCC(F)(F)F + [OH] | 459 |
| O-H | [O]C(=O)CBCC(F)(F)F + [H] | 459 |
| C-B | [BH]CC(=O)O + [CH2]C(F)(F)F | 454 |
| B-H | O=C(O)C[B]CC(F)(F)F + [H] | 441 |
| C-B | [CH2]C(=O)O + [BH]CC(F)(F)F | 427 |
| C-H | O=C(O)CB[CH]C(F)(F)F + [H] | 410 |
| C-C | [CH2]BCC(=O)O + F[C](F)F | 394 |
| C-H | O=C(O)[CH]BCC(F)(F)F + [H] | 391 |
| C-C | O=[C]O + [CH2]BCC(F)(F)F | 360 |